## Bond dissociation enthalpies, computed (isolated molecules, 298.15 K, ±2 kJ/mol)

### CC(CCC=O)[N+](=O)[O-]

| bond | radicals formed | bond dissociation enthalpy (kJ/mol) |
| --- | --- | --- |
| C-H | [CH2]C(CCC=O)[N+](=O)[O-] + hydrogen atom ([H]) | 431.6 |
| C-H | CC([CH]CC=O)[N+](=O)[O-] + hydrogen atom ([H]) | 420.5 |
| C-H | C[C](CCC=O)[N+](=O)[O-] + hydrogen atom ([H]) | 390.3 |
| C-H | CC(C[CH]C=O)[N+](=O)[O-] + hydrogen atom ([H]) | 384.9 |
| C-H | CC(CC[C]=O)[N+](=O)[O-] + hydrogen atom ([H]) | 378.0 |
| C-C | methyl radical ([CH3]) + O=CCC[CH][N+](=O)[O-] | 368.8 |
| C-C | C[CH][N+](=O)[O-] + [CH2]CC=O | 366.3 |
| C-C | [CH2]C(C)[N+](=O)[O-] + [CH2]C=O | 356.6 |
| C-C | [CH2]CC(C)[N+](=O)[O-] + formyl radical ([CH]=O) | 354.6 |
| C-N | C[CH]CCC=O + O=[N+][O-] | 266.1 |

### CC(=O)C1CCC=C1[Si](C)(C)C

| bond | radicals formed | bond dissociation enthalpy (kJ/mol) |
| --- | --- | --- |
| C-H | CC(=O)C1CC[C]=C1[Si](C)(C)C + hydrogen atom ([H]) | 469.2 |
| C-Si | CC(=O)C1[C]=CCC1 + C[Si](C)C | 446.1 |
| C-H | [CH2][Si](C)(C)C1=CCCC1C(C)=O + hydrogen atom ([H]) | 423.9 |
| C-H | CC(=O)C1[CH]CC=C1[Si](C)(C)C + hydrogen atom ([H]) | 402.6 |
| C-H | [CH2]C(=O)C1CCC=C1[Si](C)(C)C + hydrogen atom ([H]) | 402.2 |
| C-Si | CC(=O)C1CCC=C1[Si](C)C + methyl radical ([CH3]) | 383.2 |
| C-C | methyl radical ([CH3]) + C[Si](C)(C)C1=CCCC1[C]=O | 351.3 |
| C-H | CC(=O)C1C[CH]C=C1[Si](C)(C)C + hydrogen atom ([H]) | 347.4 |
| C-H | CC(=O)[C]1CCC=C1[Si](C)(C)C + hydrogen atom ([H]) | 322.6 |
| C-C | acetyl radical (C[C]=O) + C[Si](C)(C)C1=CCC[CH]1 | 290.1 |

### C=C(C)c1ccon1

| bond | radicals formed | bond dissociation enthalpy (kJ/mol) |
| --- | --- | --- |
| C-H | C=C(C)c1[c]con1 + hydrogen atom ([H]) | 506.1 |
| C-C | C=[C]C + [c]1ccon1 | 501.5 |
| C-H | C=C(C)c1c[c]on1 + hydrogen atom ([H]) | 496.3 |
| C-H | [CH]=C(C)c1ccon1 + hydrogen atom ([H]) | 469.5 |
| C-C | C=[C]c1ccon1 + methyl radical ([CH3]) | 417.6 |
| C-H | [CH2]C(=C)c1ccon1 + hydrogen atom ([H]) | 376.7 |

### CSc1cc(F)n[nH]1

| bond | radicals formed | bond dissociation enthalpy (kJ/mol) |
| --- | --- | --- |
| C-F | CSc1c[c]n[nH]1 + fluorine atom ([F]) | 536.2 |
| C-H | CSc1[c]c(F)n[nH]1 + hydrogen atom ([H]) | 511.3 |
| N-H | CSC1=CC(F)=N[N]1 + hydrogen atom ([H]) | 401.4 |
| C-H | [CH2]Sc1cc(F)n[nH]1 + hydrogen atom ([H]) | 397.1 |
| C-S | C[S] + Fc1c[c][nH]n1 | 385.3 |
| C-S | methyl radical ([CH3]) + Fc1cc([S])[nH]n1 | 263.2 |

### NC1=NNCC1

| bond | radicals formed | bond dissociation enthalpy (kJ/mol) |
| --- | --- | --- |
| C-N | amino radical ([NH2]) + [C]1=NNCC1 | 449.0 |
| C-H | NC1=NN[CH]C1 + hydrogen atom ([H]) | 377.1 |
| C-H | NC1=NNC[CH]1 + hydrogen atom ([H]) | 349.7 |
| N-H | NC1=N[N]CC1 + hydrogen atom ([H]) | 341.9 |
| N-H | [NH]C1=NNCC1 + hydrogen atom ([H]) | 340.1 |

### CC(O)C(O)N(C)C

| bond | radicals formed | bond dissociation enthalpy (kJ/mol) |
| --- | --- | --- |
| O-H | CC([O])C(O)N(C)C + hydrogen atom ([H]) | 441.7 |
| O-H | CC(O)C([O])N(C)C + hydrogen atom ([H]) | 439.7 |
| C-H | [CH2]C(O)C(O)N(C)C + hydrogen atom ([H]) | 429.9 |
| C-O | C[CH]C(O)N(C)C + hydroxyl radical ([OH]) | 406.8 |
| C-H | CC(O)[C](O)N(C)C + hydrogen atom ([H]) | 397.1 |
| C-O | CC(O)[CH]N(C)C + hydroxyl radical ([OH]) | 391.3 |
| C-H | C[C](O)C(O)N(C)C + hydrogen atom ([H]) | 390.1 |
| C-H | [CH2]N(C)C(O)C(C)O + hydrogen atom ([H]) | 387.2 |
| C-C | methyl radical ([CH3]) + CN(C)C(O)[CH]O | 361.2 |
| C-C | C[CH]O + CN(C)[CH]O | 349.2 |
| C-N | CC(O)[CH]O + C[N]C | 341.9 |
| C-N | C[N]C(O)C(C)O + methyl radical ([CH3]) | 331.2 |

### C#Cc1c(S)cccc1C=O

| bond | radicals formed | bond dissociation enthalpy (kJ/mol) |
| --- | --- | --- |
| C-C | [C]#C + O=Cc1[c]c(S)ccc1 | 590.3 |
| C-H | [C]#Cc1c(S)cccc1C=O + hydrogen atom ([H]) | 541.5 |
| C-H | C#Cc1c(C=O)[c]ccc1S + hydrogen atom ([H]) | 484.1 |
| C-H | C#Cc1c(S)[c]ccc1C=O + hydrogen atom ([H]) | 474.7 |
| C-H | C#Cc1c(S)c[c]cc1C=O + hydrogen atom ([H]) | 473.0 |
| C-C | C#Cc1[c]cccc1S + formyl radical ([CH]=O) | 412.0 |
| C-H | C#Cc1c(S)cccc1[C]=O + hydrogen atom ([H]) | 382.4 |
| C-S | C#Cc1[c]cccc1C=O + sulfanyl radical ([SH]) | 376.0 |
| S-H | C#Cc1c([S])cccc1C=O + hydrogen atom ([H]) | 348.1 |

### Fc1cccc(C=CCBr)c1

| bond | radicals formed | bond dissociation enthalpy (kJ/mol) |
| --- | --- | --- |
| C-F | fluorine atom ([F]) + BrCC=Cc1c[c]ccc1 | 529.2 |
| C-C | Fc1c[c]ccc1 + [CH]=CCBr | 492.0 |
| C-H | Fc1[c]ccc(C=CCBr)c1 + hydrogen atom ([H]) | 483.6 |
| C-H | Fc1[c]c(C=CCBr)ccc1 + hydrogen atom ([H]) | 480.6 |
| C-H | Fc1cc[c]c(C=CCBr)c1 + hydrogen atom ([H]) | 473.9 |
| C-H | Fc1c[c]cc(C=CCBr)c1 + hydrogen atom ([H]) | 473.5 |
| C-H | Fc1cccc(C=[C]CBr)c1 + hydrogen atom ([H]) | 448.5 |
| C-H | Fc1cccc([C]=CCBr)c1 + hydrogen atom ([H]) | 438.4 |
| C-C | [CH]=Cc1cccc(F)c1 + [CH2]Br | 423.6 |
| C-H | Fc1cccc(C=C[CH]Br)c1 + hydrogen atom ([H]) | 340.8 |
| C-Br | [CH2]C=Cc1cccc(F)c1 + bromine atom ([Br]) | 216.7 |